## Electron affinities of radicals, calculated (gas phase, 298.15 K, ±2 kJ/mol)

| radical | anion | electron affinity (kJ/mol) |
| --- | --- | --- |
| CN(C)[C](C=O)c1ccccc1 | CN(C)[C-](C=O)c1ccccc1 | 167.9 |
| [CH2]C(=O)Nc1cccc(C=CCC)c1 | [CH2-]C(=O)Nc1cccc(C=CCC)c1 | 188.0 |
| CCc1cc(C#N)oc1[NH] | CCc1cc(C#N)oc1[NH-] | 203.8 |
| [CH2]C(=O)Nc1oc(-c2ccccc2)cc1Br | [CH2-]C(=O)Nc1oc(-c2ccccc2)cc1Br | 210.5 |
| [CH2]S(=O)(=O)C=C(O)CC | [CH2-]S(=O)(=O)C=C(O)CC | 230.6 |
| [CH2]C(=O)OCC(O)C(O)C1CO1 | [CH2-]C(=O)OCC(O)C(O)C1CO1 | 234.1 |
| CC(=O)[N]c1oc(-c2ccccc2)cc1Br | CC(=O)[N-]c1oc(-c2ccccc2)cc1Br | 244.5 |
| C=CC(O)C[O] | C=CC(O)C[O-] | 245.5 |
| C=CC([O])CO | C=CC([O-])CO | 252.2 |
| CCC=Cc1cccc([N]C(C)=O)c1 | CCC=Cc1cccc([N-]C(C)=O)c1 | 260.8 |
| C=CN(P(C)CC[O])C(C)(C(=O)O)n1cnc(Cl)n1 | C=CN(P(C)CC[O-])C(C)(C(=O)O)n1cnc(Cl)n1 | 264.6 |
| CC(=O)OCC(O)C([O])C1CO1 | CC(=O)OCC(O)C([O-])C1CO1 | 290.5 |
| CC(=O)OCC([O])C(O)C1CO1 | CC(=O)OCC([O-])C(O)C1CO1 | 293.6 |
| CCC([O])=CS(C)(=O)=O | CCC([O-])=CS(C)(=O)=O | 308.9 |